Geometry and vibrations, computed (isolated molecules, Å, at the energy minimum)

CC(C)(C)[C@@H]1CC[C@H]2CCC[C@@H]21, C12H22

34
CC(C)(C)[C@@H]1CC[C@H]2CCC[C@@H]21
C 2.601 1.500 -0.627
C 1.577 0.731 0.213
C 2.355 -0.206 1.139
C 0.790 1.734 1.058
C 0.693 -0.100 -0.743
C -0.044 0.759 -1.825
C -1.520 0.308 -1.856
C -1.732 -0.161 -0.430
C -2.821 -1.130 0.000
C -2.194 -1.864 1.223
C -0.684 -1.489 1.246
C -0.460 -0.953 -0.164
H 2.123 2.212 -1.299
H 3.199 0.815 -1.230
H 3.278 2.057 0.023
H 3.061 0.365 1.744
H 2.923 -0.935 0.559
H 1.699 -0.750 1.816
H 0.246 2.448 0.440
H 1.478 2.303 1.686
H 0.074 1.242 1.713
H 1.389 -0.773 -1.250
H 0.434 0.681 -2.801
H -0.008 1.812 -1.545
H -2.186 1.108 -2.176
H -1.655 -0.536 -2.537
H -1.738 0.711 0.236
H -3.767 -0.650 0.247
H -3.013 -1.839 -0.808
H -2.324 -2.941 1.129
H -2.678 -1.569 2.153
H -0.056 -2.343 1.498
H -0.508 -0.718 1.995
H -0.534 -1.827 -0.828

Frequencies (harmonic, cm-1): 74, 91, 122, 167, 209, 223, 246, 262, 278, 302, 318, 329, 381, 397, 433, 486, 540, 571, 622, 694, 721, 773, 831, 861, 880, 906, 933, 937, 946, 951, 958, 968, 988, 1004, 1019, 1036, 1055, 1064, 1110, 1144, 1145, 1167, 1179, 1215, 1220, 1249, 1255, 1268, 1279, 1289, 1304, 1315, 1320, 1324, 1328, 1336, 1368, 1379, 1398, 1400, 1404, 1407, 1431, 1482, 1491, 1492, 1493, 1496, 1504, 1507, 1514, 1516, 1522, 1525, 2960, 3002, 3021, 3024, 3029, 3031, 3035, 3040, 3056, 3057, 3066, 3088, 3090, 3092, 3096, 3101, 3103, 3105, 3112, 3117, 3127, 3134
Zero-point energy: 8.669 eV
Entropy at 298.15 K (vibrations below 60 cm^-1 counted as 60): 446.0 J/(mol K)
Rotational constants (GHz): 1.510, 0.724, 0.577

CC(C)(C)C1CC[C@@H]2CCCC[C@H]2CC1, C15H28

43
CC(C)(C)C1CC[C@@H]2CCCC[C@H]2CC1
C -3.666 0.809 1.083
C -2.733 -0.403 1.042
C -3.612 -1.642 0.849
C -2.016 -0.514 2.388
C -1.741 -0.280 -0.148
C -0.698 -1.414 -0.187
C 0.666 -1.140 0.458
C 1.689 -0.510 -0.486
C 3.107 -0.674 0.061
C 4.158 -0.127 -0.898
C 3.877 1.331 -1.238
C 2.460 1.499 -1.771
C 1.415 0.964 -0.792
C 0.002 1.245 -1.301
C -1.100 1.108 -0.246
H -4.151 0.961 0.116
H -3.138 1.724 1.347
H -4.447 0.651 1.828
H -3.033 -2.564 0.835
H -4.335 -1.720 1.663
H -4.167 -1.576 -0.089
H -1.396 -1.409 2.442
H -1.383 0.353 2.581
H -2.752 -0.570 3.192
H -2.361 -0.395 -1.045
H -0.516 -1.687 -1.230
H -1.130 -2.305 0.268
H 1.077 -2.094 0.800
H 0.564 -0.519 1.352
H 1.636 -1.057 -1.438
H 3.179 -0.148 1.019
H 3.297 -1.730 0.266
H 5.155 -0.233 -0.468
H 4.144 -0.719 -1.818
H 4.603 1.702 -1.963
H 3.991 1.938 -0.335
H 2.360 0.964 -2.722
H 2.257 2.552 -1.980
H 1.535 1.517 0.151
H -0.215 0.607 -2.164
H -0.008 2.272 -1.676
H -1.885 1.829 -0.473
H -0.691 1.405 0.724

Frequencies (harmonic, cm-1): 55, 68, 103, 137, 186, 222, 233, 243, 253, 270, 282, 295, 317, 330, 337, 344, 379, 399, 418, 444, 448, 472, 494, 533, 553, 580, 706, 753, 811, 840, 853, 867, 875, 903, 922, 946, 950, 958, 965, 971, 981, 1002, 1023, 1037, 1045, 1068, 1074, 1083, 1111, 1113, 1128, 1132, 1139, 1175, 1186, 1216, 1231, 1241, 1254, 1262, 1274, 1290, 1294, 1304, 1317, 1332, 1340, 1356, 1366, 1368, 1376, 1378, 1384, 1389, 1390, 1400, 1402, 1402, 1405, 1410, 1429, 1483, 1484, 1487, 1490, 1492, 1493, 1494, 1496, 1500, 1506, 1507, 1515, 1520, 1526, 2962, 2973, 2986, 3006, 3006, 3011, 3015, 3019, 3021, 3023, 3023, 3026, 3029, 3035, 3052, 3059, 3061, 3068, 3071, 3076, 3084, 3085, 3093, 3096, 3100, 3108, 3114, 3115
Zero-point energy: 11.042 eV
Entropy at 298.15 K (vibrations below 60 cm^-1 counted as 60): 501.2 J/(mol K)
Rotational constants (GHz): 1.386, 0.307, 0.279

CC(C)(C)[C@@H]1CC[C@H]2CCCC[C@H]2CC1, C15H28

43
CC(C)(C)[C@@H]1CC[C@H]2CCCC[C@H]2CC1
C 0.940 1.881 -3.238
C 1.366 1.959 -1.770
C 2.897 2.006 -1.748
C 0.826 3.260 -1.174
C 0.867 0.711 -0.987
C -0.606 0.394 -1.268
C -1.195 -0.804 -0.521
C -1.376 -0.557 0.983
C -2.668 -1.166 1.536
C -2.608 -2.685 1.643
C -1.448 -3.093 2.542
C -0.142 -2.537 1.991
C -0.166 -1.018 1.808
C 1.175 -0.559 1.224
C 1.185 0.799 0.515
H 1.227 0.924 -3.680
H -0.135 2.003 -3.359
H 1.428 2.673 -3.807
H 3.318 1.084 -2.155
H 3.253 2.836 -2.360
H 3.295 2.147 -0.745
H -0.264 3.275 -1.162
H 1.181 3.414 -0.155
H 1.161 4.108 -1.774
H 1.450 -0.134 -1.378
H -0.721 0.209 -2.336
H -1.220 1.271 -1.037
H -2.171 -1.023 -0.962
H -0.579 -1.690 -0.701
H -1.469 0.526 1.112
H -3.509 -0.856 0.911
H -2.850 -0.758 2.535
H -3.552 -3.072 2.030
H -2.468 -3.123 0.650
H -1.619 -2.699 3.549
H -1.389 -4.178 2.630
H 0.697 -2.804 2.640
H 0.058 -3.006 1.022
H -0.279 -0.569 2.803
H 1.529 -1.315 0.516
H 1.907 -0.553 2.035
H 2.178 1.231 0.634
H 0.496 1.488 1.009

Frequencies (harmonic, cm-1): 47, 54, 110, 147, 187, 197, 220, 231, 252, 265, 291, 303, 318, 323, 336, 377, 390, 401, 415, 442, 456, 473, 506, 538, 549, 621, 732, 781, 808, 812, 845, 865, 872, 906, 932, 935, 947, 950, 957, 976, 979, 998, 1021, 1033, 1044, 1066, 1068, 1080, 1094, 1102, 1113, 1136, 1149, 1169, 1185, 1205, 1238, 1251, 1255, 1270, 1277, 1285, 1291, 1299, 1324, 1333, 1342, 1348, 1358, 1368, 1377, 1385, 1387, 1388, 1393, 1400, 1401, 1404, 1408, 1421, 1429, 1483, 1485, 1488, 1489, 1491, 1492, 1494, 1497, 1504, 1508, 1510, 1513, 1518, 1528, 2972, 2988, 3006, 3008, 3012, 3014, 3016, 3019, 3020, 3022, 3024, 3027, 3031, 3038, 3055, 3056, 3061, 3063, 3072, 3077, 3082, 3091, 3094, 3098, 3102, 3112, 3117, 3120
Zero-point energy: 11.049 eV
Entropy at 298.15 K (vibrations below 60 cm^-1 counted as 60): 501.4 J/(mol K)
Rotational constants (GHz): 1.386, 0.308, 0.283

CC(C)(C)[C@H]1CC[C@H]2CCCC[C@H]2CC1, C15H28

43
CC(C)(C)[C@H]1CC[C@H]2CCCC[C@H]2CC1
C 2.523 -1.894 -2.141
C 2.580 -0.821 -1.052
C 3.568 -1.305 0.012
C 3.104 0.479 -1.661
C 1.171 -0.636 -0.427
C 1.218 0.148 0.892
C -0.105 0.758 1.353
C -1.317 -0.185 1.320
C -2.306 0.170 2.435
C -2.943 1.538 2.211
C -3.655 1.586 0.863
C -2.723 1.189 -0.279
C -2.069 -0.171 -0.025
C -1.253 -0.648 -1.228
C 0.145 -0.055 -1.413
H 2.167 -2.840 -1.730
H 1.867 -1.615 -2.965
H 3.518 -2.061 -2.557
H 4.525 -1.546 -0.452
H 3.750 -0.550 0.775
H 3.197 -2.206 0.506
H 4.100 0.320 -2.078
H 2.460 0.832 -2.466
H 3.182 1.272 -0.917
H 0.829 -1.650 -0.187
H 1.591 -0.512 1.677
H 1.945 0.961 0.809
H 0.036 1.111 2.378
H -0.315 1.652 0.766
H -0.958 -1.205 1.501
H -3.096 -0.586 2.469
H -1.795 0.142 3.400
H -2.172 2.313 2.245
H -3.646 1.761 3.015
H -4.498 0.888 0.885
H -4.071 2.579 0.686
H -3.284 1.139 -1.215
H -1.962 1.961 -0.419
H -2.895 -0.885 0.085
H -1.847 -0.454 -2.125
H -1.139 -1.735 -1.168
H 0.455 -0.277 -2.434
H 0.120 1.036 -1.343

Frequencies (harmonic, cm-1): 44, 74, 124, 138, 171, 202, 210, 236, 255, 277, 287, 302, 325, 338, 363, 370, 393, 402, 416, 429, 449, 484, 528, 530, 593, 621, 732, 777, 809, 824, 849, 859, 884, 888, 926, 938, 947, 949, 953, 958, 988, 989, 1008, 1029, 1042, 1054, 1060, 1086, 1099, 1109, 1111, 1134, 1153, 1167, 1183, 1213, 1235, 1240, 1252, 1271, 1272, 1280, 1293, 1298, 1327, 1334, 1344, 1350, 1358, 1369, 1379, 1386, 1387, 1390, 1394, 1402, 1402, 1405, 1412, 1419, 1430, 1480, 1486, 1490, 1490, 1492, 1493, 1494, 1497, 1502, 1509, 1513, 1516, 1522, 1526, 2983, 2988, 3002, 3012, 3014, 3019, 3020, 3023, 3025, 3026, 3028, 3030, 3033, 3036, 3053, 3062, 3063, 3065, 3071, 3078, 3084, 3090, 3092, 3097, 3101, 3110, 3114, 3115
Zero-point energy: 11.056 eV
Entropy at 298.15 K (vibrations below 60 cm^-1 counted as 60): 498.2 J/(mol K)
Rotational constants (GHz): 1.328, 0.323, 0.296

CC(C)(C)[C@@H]1CC[C@@H]2CCCO[C@H]2N1, C12H23NO

37
CC(C)(C)[C@@H]1CC[C@@H]2CCCO[C@H]2N1
C 1.009 2.896 1.061
C -0.177 2.020 1.471
C -1.434 2.889 1.470
C 0.070 1.471 2.873
C -0.339 0.885 0.438
C -1.404 -0.147 0.790
C -1.670 -1.078 -0.404
C -0.429 -1.228 -1.287
C -0.393 -2.538 -2.062
C 0.920 -2.665 -2.826
C 2.086 -2.456 -1.876
O 1.994 -1.205 -1.213
C 0.823 -1.112 -0.427
N 0.925 0.157 0.278
H 1.951 2.358 1.159
H 0.906 3.237 0.028
H 1.062 3.778 1.700
H -1.646 3.272 0.470
H -2.309 2.342 1.818
H -1.296 3.744 2.133
H -0.803 0.941 3.254
H 0.917 0.786 2.869
H 0.287 2.289 3.562
H -0.643 1.375 -0.502
H -2.327 0.338 1.101
H -1.040 -0.726 1.640
H -2.493 -0.693 -1.008
H -1.981 -2.061 -0.042
H -0.385 -0.400 -2.002
H -0.480 -3.368 -1.353
H -1.250 -2.605 -2.735
H 1.005 -3.646 -3.298
H 0.968 -1.912 -3.615
H 2.111 -3.262 -1.131
H 3.037 -2.445 -2.402
H 0.828 -1.942 0.298
H 1.600 0.712 -0.231

Frequencies (harmonic, cm-1): 43, 74, 117, 141, 171, 200, 227, 250, 264, 281, 300, 329, 343, 356, 366, 388, 430, 446, 460, 470, 529, 545, 570, 635, 740, 796, 826, 856, 883, 893, 926, 931, 950, 952, 959, 977, 982, 1022, 1034, 1045, 1059, 1071, 1110, 1129, 1140, 1156, 1164, 1200, 1203, 1228, 1243, 1249, 1262, 1275, 1297, 1313, 1322, 1324, 1353, 1360, 1364, 1376, 1382, 1392, 1396, 1400, 1406, 1406, 1424, 1428, 1479, 1484, 1485, 1489, 1494, 1497, 1501, 1508, 1510, 1511, 1519, 1532, 2914, 2922, 2986, 3010, 3021, 3024, 3026, 3032, 3033, 3038, 3051, 3070, 3078, 3088, 3093, 3099, 3101, 3107, 3112, 3114, 3118, 3122, 3540
Zero-point energy: 9.289 eV
Entropy at 298.15 K (vibrations below 60 cm^-1 counted as 60): 480.7 J/(mol K)
Rotational constants (GHz): 1.465, 0.402, 0.352

CC(C)(C)[C@@H]1CC[C@H]2CCCO[C@H]2N1, C12H23NO

37
CC(C)(C)[C@@H]1CC[C@H]2CCCO[C@H]2N1
C -1.400 -1.287 -2.624
C -1.943 -0.611 -1.366
C -2.895 0.516 -1.765
C -2.744 -1.637 -0.558
C -0.814 -0.035 -0.484
C 0.067 0.993 -1.183
C 1.150 1.503 -0.239
C 1.988 0.346 0.291
C 3.038 0.781 1.315
C 2.401 1.162 2.649
C 1.473 0.051 3.103
O 0.490 -0.226 2.121
C 1.080 -0.712 0.907
N 0.052 -1.118 -0.001
H -0.957 -0.563 -3.307
H -0.642 -2.027 -2.370
H -2.211 -1.788 -3.155
H -3.749 0.106 -2.307
H -3.275 1.041 -0.886
H -2.412 1.244 -2.416
H -3.051 -1.225 0.406
H -3.643 -1.921 -1.106
H -2.178 -2.552 -0.381
H -1.306 0.468 0.363
H 0.538 0.529 -2.053
H -0.540 1.826 -1.535
H 0.680 2.032 0.593
H 1.798 2.217 -0.751
H 2.491 -0.127 -0.556
H 3.625 1.610 0.915
H 3.732 -0.048 1.483
H 1.829 2.085 2.553
H 3.170 1.331 3.404
H 0.934 0.319 4.010
H 2.054 -0.860 3.305
H 1.675 -1.599 1.164
H -0.506 -1.824 0.458

Frequencies (harmonic, cm-1): 51, 66, 141, 153, 192, 227, 242, 251, 265, 273, 317, 323, 337, 362, 371, 402, 421, 449, 476, 497, 536, 553, 645, 686, 772, 789, 813, 866, 870, 880, 911, 940, 948, 952, 959, 961, 980, 1003, 1030, 1044, 1054, 1069, 1080, 1102, 1124, 1129, 1154, 1202, 1215, 1220, 1241, 1249, 1266, 1270, 1293, 1309, 1321, 1348, 1357, 1362, 1371, 1378, 1386, 1389, 1399, 1401, 1411, 1417, 1427, 1434, 1484, 1486, 1487, 1493, 1495, 1496, 1497, 1508, 1510, 1512, 1527, 1539, 2952, 2968, 2975, 3018, 3022, 3027, 3033, 3034, 3037, 3042, 3045, 3071, 3079, 3093, 3097, 3097, 3100, 3101, 3103, 3105, 3117, 3123, 3544
Zero-point energy: 9.308 eV
Entropy at 298.15 K (vibrations below 60 cm^-1 counted as 60): 475.0 J/(mol K)
Rotational constants (GHz): 1.486, 0.417, 0.381